Reaction energies (computed, gas phase, 298.15 K, ±0.017 to 0.05 eV)

reaction: type, reaction enthalpy (eV), ΔG (eV), log10 K
- C=Cc1cnccc1OC(C)=O + Cl (hydrogen chloride) ⇌ CC(=O)Oc1ccncc1C(C)Cl: addition of hydrogen chloride to the C=C bond, -0.639, -0.148, 2.5
- C=Cc1cnccc1OC(C)=O + O (water) ⇌ C=Cc1cnccc1O + CC(=O)O (acetic acid): hydrolysis of the C(=O)-O bond, -0.173, -0.207, 3.5
- C=Cc1cnccc1OC(C)=O + Cl (hydrogen chloride) ⇌ CC(=O)Oc1ccncc1CCCl: addition of hydrogen chloride to the C=C bond, -0.613, -0.153, 2.6
- C=Cc1cnccc1OC(C)=O + C (methane) ⇌ C=C (ethylene) + CC(=O)Oc1ccncc1C: exchange of groups with methane, 0.238, 0.185, -3.1
- C=Cc1cnccc1OC(C)=O + Br (hydrogen bromide) ⇌ CC(=O)Oc1ccncc1CCBr: addition of hydrogen bromide to the C=C bond, -0.709, -0.243, 4.1
- C=Cc1cnccc1OC(C)=O + O[N+](=O)[O-] (nitric acid) ⇌ C=Cc1cnc([N+](=O)[O-])cc1OC(C)=O + O (water): nitration of the aromatic ring with nitric acid, -1.224, -1.164, 19.7
- C=Cc1cnccc1OC(C)=O + [H][H] (hydrogen) ⇌ CCc1cnccc1OC(C)=O: hydrogenation of the C=C bond, -1.288, -0.912, 15.4
- C=Cc1cnccc1OC(C)=O + ClCl (chlorine) ⇌ C=Cc1cncc(Cl)c1OC(C)=O + Cl (hydrogen chloride): chlorination of the aromatic ring, -1.202, -1.173, 19.8
- O=C(O)C1(F)CCCC1 + ClCl (chlorine) ⇌ O=C(O)C1(F)CCCC1Cl + Cl (hydrogen chloride): chlorination of a saturated carbon, -1.217, -1.192, 20.2
- O=C(O)C1(F)CCCC1 + CN (methylamine) ⇌ CNC(=O)C1(F)CCCC1 + O (water): condensation of the acid with methylamine, -0.479, -0.452, 7.6
- O=C(O)C1(F)CCCC1 + ClCl (chlorine) ⇌ O=C(O)C1(F)CCC(Cl)C1 + Cl (hydrogen chloride): chlorination of a saturated carbon, -1.300, -1.260, 21.3
- O=C(O)C1(F)CCCC1 + CO (methanol) ⇌ COC(=O)C1(F)CCCC1 + O (water): esterification with methanol, -0.202, -0.150, 2.5
- O=C(O)C1(F)CCCC1 + C (methane) ⇌ CC1(F)CCCC1 + O=CO (formic acid): exchange of groups with methane, 0.195, 0.098, -1.6
- O=C(O)C1(F)CCCC1 ⇌ FC1CCCC1 (fluorocyclopentane) + O=C=O (carbon dioxide): loss of carbon dioxide, -0.285, -0.769, 13.0
- BC[N+](=O)[O-] + 3 [H][H] (hydrogen) ⇌ BCN + 2 O (water): reduction of the nitro group with hydrogen, -4.384, -4.230, 71.5
- BC[N+](=O)[O-] + ClCl (chlorine) ⇌ BC(Cl)[N+](=O)[O-] + Cl (hydrogen chloride): chlorination of a saturated carbon, -1.020, -0.985, 16.7
- FC(F)(F)c1ccc(CBc2ccco2)cc1 + C (methane) ⇌ Cc1ccc(CBc2ccco2)cc1 + FC(F)F (fluoroform): exchange of groups with methane, 0.266, 0.148, -2.5
- FC(F)(F)c1ccc(CBc2ccco2)cc1 + O[N+](=O)[O-] (nitric acid) ⇌ O=[N+]([O-])c1coc(BCc2ccc(C(F)(F)F)cc2)c1 + O (water): nitration of the aromatic ring with nitric acid, -1.117, -1.044, 17.7
- FC(F)(F)c1ccc(CBc2ccco2)cc1 + ClCl (chlorine) ⇌ FC(F)(F)c1ccc(CBc2occc2Cl)cc1 + Cl (hydrogen chloride): chlorination of the aromatic ring, -1.143, -1.104, 18.7
- FC(F)(F)c1ccc(CBc2ccco2)cc1 + ClCl (chlorine) ⇌ FC(F)(F)c1ccc(CBc2ccco2)c(Cl)c1 + Cl (hydrogen chloride): chlorination of the aromatic ring, -1.295, -1.258, 21.3
- FC(F)(F)c1ccc(CBc2ccco2)cc1 + ClCl (chlorine) ⇌ FC(F)(F)c1ccc(C(Cl)Bc2ccco2)cc1 + Cl (hydrogen chloride): chlorination of a saturated carbon, -1.188, -1.170, 19.8
- FC(F)(F)c1ccc(CBc2ccco2)cc1 + O[N+](=O)[O-] (nitric acid) ⇌ O=[N+]([O-])c1cc(CBc2ccco2)ccc1C(F)(F)F + O (water): nitration of the aromatic ring with nitric acid, -0.978, -0.894, 15.1
- FC(F)(F)c1ccc(CBc2ccco2)cc1 + C (methane) ⇌ CBc1ccco1 + Cc1ccc(C(F)(F)F)cc1: exchange of groups with methane, 0.080, -0.096, 1.6
- COc1cccc2cc(O)[nH]c12 + O[N+](=O)[O-] (nitric acid) ⇌ COc1cccc2c([N+](=O)[O-])c(O)[nH]c12 + O (water): nitration of the aromatic ring with nitric acid, -1.721, -1.617, 27.3
- COc1cccc2cc(O)[nH]c12 + O[N+](=O)[O-] (nitric acid) ⇌ COc1c([N+](=O)[O-])ccc2cc(O)[nH]c12 + O (water): nitration of the aromatic ring with nitric acid, -1.108, -1.046, 17.7
- COc1cccc2cc(O)[nH]c12 + ClCl (chlorine) ⇌ Oc1cc2cccc(OCCl)c2[nH]1 + Cl (hydrogen chloride): chlorination of a saturated carbon, -1.292, -1.265, 21.4
- COc1cccc2cc(O)[nH]c12 + ClCl (chlorine) ⇌ COc1c(Cl)ccc2cc(O)[nH]c12 + Cl (hydrogen chloride): chlorination of the aromatic ring, -1.124, -1.112, 18.8
- COc1cccc2cc(O)[nH]c12 + ClCl (chlorine) ⇌ COc1ccc(Cl)c2cc(O)[nH]c12 + Cl (hydrogen chloride): chlorination of the aromatic ring, -1.309, -1.286, 21.7
- O=[N+]([O-])c1c[nH]cn1 + ClCl (chlorine) ⇌ O=[N+]([O-])c1c[nH]c(Cl)n1 + Cl (hydrogen chloride): chlorination of the aromatic ring, -1.130, -1.110, 18.8
- O=[N+]([O-])c1c[nH]cn1 + O[N+](=O)[O-] (nitric acid) ⇌ O=[N+]([O-])c1c[nH]c([N+](=O)[O-])n1 + O (water): nitration of the aromatic ring with nitric acid, -0.995, -0.937, 15.8
- O=[N+]([O-])c1c[nH]cn1 + O[N+](=O)[O-] (nitric acid) ⇌ O=[N+]([O-])c1nc[nH]c1[N+](=O)[O-] + O (water): nitration of the aromatic ring with nitric acid, -0.766, -0.710, 12.0
- O=[N+]([O-])c1c[nH]cn1 + ClCl (chlorine) ⇌ O=[N+]([O-])c1nc[nH]c1Cl + Cl (hydrogen chloride): chlorination of the aromatic ring, -0.984, -0.963, 16.3
- O=[N+]([O-])c1c[nH]cn1 + 3 [H][H] (hydrogen) ⇌ Nc1c[nH]cn1 + 2 O (water): reduction of the nitro group with hydrogen, -4.823, -4.689, 79.3